# Calculated enthalpies of homolysis (gas phase, 298.15 K, some bonds left out, from a machine-learned potential, ±2 kJ/mol)

## Nc1cc([N+](=O)[O-])c2oc(O)nc2c1

bond	radicals formed	enthalpy of homolysis (kJ/mol)
C-O	Nc1cc([N+](=O)[O-])c2o[c]nc2c1 + hydroxyl radical ([OH])	517.7
C-H	Nc1[c]c([N+](=O)[O-])c2oc(O)nc2c1 + hydrogen atom ([H])	488.2
C-H	Nc1[c]c2nc(O)oc2c([N+](=O)[O-])c1 + hydrogen atom ([H])	485.3
C-N	amino radical ([NH2]) + O=[N+]([O-])c1c[c]cc2nc(O)oc12	438.3
N-H	[NH]c1cc([N+](=O)[O-])c2oc(O)nc2c1 + hydrogen atom ([H])	387.1
O-H	Nc1cc([N+](=O)[O-])c2oc([O])nc2c1 + hydrogen atom ([H])	337.3

## Nc1cc[nH]c1NC(=O)Nc1c(C=NO)cnc2sccc12

bond	radicals formed	enthalpy of homolysis (kJ/mol)
C-H	Nc1c[c][nH]c1NC(=O)Nc1c(C=NO)cnc2sccc12 + hydrogen atom ([H])	501.3
C-H	Nc1[c]c[nH]c1NC(=O)Nc1c(C=NO)cnc2sccc12 + hydrogen atom ([H])	500.4
C-H	Nc1cc[nH]c1NC(=O)Nc1c(C=NO)cnc2s[c]cc12 + hydrogen atom ([H])	489.1
C-C	Nc1cc[nH]c1NC(=O)Nc1[c]cnc2sccc12 + [CH]=NO	487.6
C-H	Nc1cc[nH]c1NC(=O)Nc1c(C=NO)cnc2sc[c]c12 + hydrogen atom ([H])	481.0
C-N	Nc1[c][nH]cc1 + [NH]C(=O)Nc1c(C=NO)cnc2sccc12	465.1
C-N	amino radical ([NH2]) + O=C(Nc1[c]cc[nH]1)Nc1c(C=NO)cnc2sccc12	454.4
C-H	Nc1cc[nH]c1NC(=O)Nc1c(C=NO)[c]nc2sccc12 + hydrogen atom ([H])	451.3
C-H	Nc1cc[nH]c1NC(=O)Nc1c([C]=NO)cnc2sccc12 + hydrogen atom ([H])	441.3
C-N	[NH]C(=O)Nc1[nH]ccc1N + ON=Cc1[c]c2ccsc2nc1	393.6
N-H	Nc1cc[nH]c1NC(=O)[N]c1c(C=NO)cnc2sccc12 + hydrogen atom ([H])	381.0
O-H	Nc1cc[nH]c1NC(=O)Nc1c(C=N[O])cnc2sccc12 + hydrogen atom ([H])	365.6
C-N	Nc1cc[nH]c1N[C]=O + [NH]c1c(C=NO)cnc2sccc12	349.4
N-H	[NH]c1cc[nH]c1NC(=O)Nc1c(C=NO)cnc2sccc12 + hydrogen atom ([H])	335.5
N-H	NC1=C(NC(=O)Nc2c(C=NO)cnc3sccc23)[N]C=C1 + hydrogen atom ([H])	326.1
N-H	Nc1cc[nH]c1[N]C(=O)Nc1c(C=NO)cnc2sccc12 + hydrogen atom ([H])	304.3
C-N	[NH]c1[nH]ccc1N + O=[C]Nc1c(C=NO)cnc2sccc12	289.5
N-O	[N]=Cc1cnc2sccc2c1NC(=O)Nc1[nH]ccc1N + hydroxyl radical ([OH])	262.8

## Nc1ccc(CCO)cc1N

bond	radicals formed	enthalpy of homolysis (kJ/mol)
C-H	Nc1c[c]c(CCO)cc1N + hydrogen atom ([H])	473.7
C-H	Nc1[c]c(CCO)ccc1N + hydrogen atom ([H])	473.0
C-H	Nc1[c]cc(CCO)cc1N + hydrogen atom ([H])	472.4
O-H	Nc1ccc(CC[O])cc1N + hydrogen atom ([H])	444.8
C-N	Nc1[c]cc(CCO)cc1 + amino radical ([NH2])	440.1
C-N	amino radical ([NH2]) + Nc1[c]ccc(CCO)c1	439.3
C-C	Nc1c[c]ccc1N + [CH2]CO	438.4
C-O	[CH2]Cc1ccc(N)c(N)c1 + hydroxyl radical ([OH])	401.3
C-H	Nc1ccc(C[CH]O)cc1N + hydrogen atom ([H])	398.7
C-H	Nc1ccc([CH]CO)cc1N + hydrogen atom ([H])	370.8
N-H	[NH]c1cc(CCO)ccc1N + hydrogen atom ([H])	354.5
N-H	[NH]c1ccc(CCO)cc1N + hydrogen atom ([H])	353.0
C-C	[CH2]c1ccc(N)c(N)c1 + [CH2]O	313.6